## Calculated enthalpies of homolysis (gas phase, 298.15 K, some bonds left out, from a machine-learned potential, ±2 kJ/mol)

### C#Cn1nnnc1C(C)C

bond,radicals formed,enthalpy of homolysis (kJ/mol)
C-N,[C]#C + CC(C)C1=NN=N[N]1,500.6
C-C,C#Cn1[c]nnn1 + C[CH]C,483.9
C-H,[C]#Cn1nnnc1C(C)C + [H],544.2
C-H,C#Cn1nnnc1[C](C)C + [H],372.7
C-H,C#Cn1nnnc1C([CH2])C + [H],430.8

### c1ccc(Oc2cccs2)cc1

bond,radicals formed,enthalpy of homolysis (kJ/mol)
C-O,[c]1ccccc1 + [O]c1cccs1,274.0
C-O,[O]c1ccccc1 + [c]1cccs1,340.9
C-H,[c]1ccc(Oc2cccs2)cc1 + [H],475.5
C-H,[c]1cccc(Oc2cccs2)c1 + [H],471.1
C-H,[c]1ccccc1Oc1cccs1 + [H],476.1
C-H,[c]1ccsc1Oc1ccccc1 + [H],490.1
C-H,[c]1csc(Oc2ccccc2)c1 + [H],482.6
C-H,[c]1ccc(Oc2ccccc2)s1 + [H],490.2

### C=CC(NC=CC)c1cccs1

bond,radicals formed,enthalpy of homolysis (kJ/mol)
C-C,[CH]=C + CC=CN[CH]c1cccs1,333.9
C-N,C=C[CH]c1cccs1 + CC=C[NH],194.1
C-N,C=CC([NH])c1cccs1 + [CH]=CC,415.7
C-C,[CH]=CNC(C=C)c1cccs1 + [CH3],427.5
C-C,C=C[CH]NC=CC + [c]1cccs1,353.2
C-H,[CH]=CC(NC=CC)c1cccs1 + [H],466.5
C-H,C=[C]C(NC=CC)c1cccs1 + [H],456.7
C-H,C=C[C](NC=CC)c1cccs1 + [H],299.2
N-H,C=CC([N]C=CC)c1cccs1 + [H],346.9
C-H,C=CC(N[C]=CC)c1cccs1 + [H],447.1
C-H,C=CC(NC=[C]C)c1cccs1 + [H],457.2
C-H,[CH2]C=CNC(C=C)c1cccs1 + [H],353.4
C-H,C=CC(NC=CC)c1[c]ccs1 + [H],482.7
C-H,C=CC(NC=CC)c1c[c]cs1 + [H],481.6
C-H,C=CC(NC=CC)c1cc[c]s1 + [H],491.8

### CS(=O)(=O)c1nc(Br)cs1

bond,radicals formed,enthalpy of homolysis (kJ/mol)
C-S,[CH3] + O=[S](=O)c1nc(Br)cs1,318.3
C-S,C[S](=O)=O + Brc1cs[c]n1,322.0
C-Br,CS(=O)(=O)c1n[c]cs1 + [Br],338.6
C-H,[CH2]S(=O)(=O)c1nc(Br)cs1 + [H],434.2
C-H,CS(=O)(=O)c1nc(Br)[c]s1 + [H],502.8

### CC(C)C(C)CC(=O)O

bond,radicals formed,enthalpy of homolysis (kJ/mol)
C-C,[CH3] + C[CH]C(C)CC(=O)O,365.2
C-C,C[CH]C + C[CH]CC(=O)O,355.9
C-C,CC(C)[CH]CC(=O)O + [CH3],367.4
C-C,C[CH]C(C)C + [CH2]C(=O)O,350.2
C-C,[CH2]C(C)C(C)C + O=[C]O,388.7
C-O,CC(C)C(C)C[C]=O + [OH],457.5
C-H,[CH2]C(C)C(C)CC(=O)O + [H],422.0
C-H,C[C](C)C(C)CC(=O)O + [H],403.8
C-H,C[C](CC(=O)O)C(C)C + [H],404.9
C-H,[CH2]C(CC(=O)O)C(C)C + [H],424.6
C-H,CC(C)C(C)[CH]C(=O)O + [H],390.7
O-H,CC(C)C(C)CC([O])=O + [H],457.2

### C#CCS(=O)(=O)NCC(=O)O

bond,radicals formed,enthalpy of homolysis (kJ/mol)
C-C,[C]#C + [CH2]S(=O)(=O)NCC(=O)O,523.2
C-S,C#C[CH2] + O=C(O)CN[S](=O)=O,257.1
N-S,C#CC[S](=O)=O + [NH]CC(=O)O,316.2
C-N,C#CCS([NH])(=O)=O + [CH2]C(=O)O,358.7
C-C,C#CCS(=O)(=O)N[CH2] + O=[C]O,372.2
C-O,C#CCS(=O)(=O)NC[C]=O + [OH],463.6
C-H,[C]#CCS(=O)(=O)NCC(=O)O + [H],560.9
C-H,C#C[CH]S(=O)(=O)NCC(=O)O + [H],380.1
N-H,C#CCS(=O)(=O)[N]CC(=O)O + [H],441.8
C-H,C#CCS(=O)(=O)N[CH]C(=O)O + [H],360.6
O-H,C#CCS(=O)(=O)NCC([O])=O + [H],467.3